**Conformers of CCC/C(CC(=O)O)=N/C, computed (isolated molecules, atoms numbered as in the SMILES, hydrogens last, ±0.1 kcal/mol)**

conformer: shape, relative energy (kcal/mol)
1: C1-C2-C3-C4 178°; C2-C3-C4-C5 62°; C3-C4-C5-C6 -98°; C4-C5-C6-O7 -11°; C5-C6-O8-H20 179°, 0.00
2: C1-C2-C3-C4 -180°; C2-C3-C4-C5 -78°; C3-C4-C5-C6 -94°; C4-C5-C6-O7 -101°; C5-C6-O8-H20 -178°, 0.00
3: C1-C2-C3-C4 72°; C2-C3-C4-C5 -169°; C3-C4-C5-C6 89°; C4-C5-C6-O7 2°; C5-C6-O8-H20 180°, 0.02
4: C1-C2-C3-C4 61°; C2-C3-C4-C5 71°; C3-C4-C5-C6 94°; C4-C5-C6-O7 104°; C5-C6-O8-H20 178°, 0.11
5: C1-C2-C3-C4 64°; C2-C3-C4-C5 71°; C3-C4-C5-C6 94°; C4-C5-C6-O7 -8°; C5-C6-O8-H20 179°, 0.46